Computed enthalpies of isomers of C10H10ClN3S (isolated molecules, 298.15 K, machine-learned potential, ±0.7 kcal/mol)

isomer: enthalpy above the lowest of these (kcal/mol)
- CSc1c(Cl)cnc2ccc(NN)cc12: 0.0
- NNc1nccc(Cl)c1Cc1cccs1: 0.9